Proton affinities (computed, gas phase, 298.15 K, from a machine-learned potential, ±0.5 kcal/mol)

**CC(=O)c1cccc2ccc(Br)cc12**

| ion formed | atom | proton affinity (kcal/mol) |
| --- | --- | --- |
| CC(=[OH+])c1cccc2ccc(Br)cc12 | O | 207.2 |

**c1ccc(Cc2c[nH]cn2)cc1**

| ion formed | atom | proton affinity (kcal/mol) |
| --- | --- | --- |
| c1ccc(Cc2c[nH]c[nH+]2)cc1 | N | 233.0 |

**Cc1cccc(NCN)c1**

| ion formed | atom | proton affinity (kcal/mol) |
| --- | --- | --- |
| Cc1cccc([NH2+]CN)c1 | N | 224.0 |
| Cc1cccc(NC[NH3+])c1 | N | 220.4 |

**CCCOC(=S)CC#N**

| ion formed | atom | proton affinity (kcal/mol) |
| --- | --- | --- |
| CCCOC(=[SH+])CC#N | S | 197.2 |
| CCCOC(=S)CC#[NH+] | N | 188.6 |
| CCC[OH+]C(=S)CC#N | O | 174.2 |

**CC(=O)NNC(=O)NC#N**

| ion formed | atom | proton affinity (kcal/mol) |
| --- | --- | --- |
| CC(=[OH+])NNC(=O)NC#N | O | 203.7 |
| CC(=O)NNC(=O)NC#[NH+] | N | 195.2 |

**COC(=O)c1cnccc1C(F)(F)F**

| ion formed | atom | proton affinity (kcal/mol) |
| --- | --- | --- |
| COC(=O)c1c[nH+]ccc1C(F)(F)F | N | 213.0 |
| COC(=[OH+])c1cnccc1C(F)(F)F | O | 196.7 |
| C[OH+]C(=O)c1cnccc1C(F)(F)F | O | 177.0 |

**O=S(=O)(CCl)NCCO**

| ion formed | atom | proton affinity (kcal/mol) |
| --- | --- | --- |
| O=S(=O)(CCl)NCC[OH2+] | O | 201.5 |
| O=S(=[OH+])(CCl)NCCO | O | 200.7 |

**NCOc1nsc(Cl)n1**

| ion formed | atom | proton affinity (kcal/mol) |
| --- | --- | --- |
| [NH3+]COc1nsc(Cl)n1 | N | 210.1 |
| NCOc1nsc(Cl)[nH+]1 | N | 209.1 |

**CC(=O)CN1CC1CC(=O)O**

| ion formed | atom | proton affinity (kcal/mol) |
| --- | --- | --- |
| CC(=O)C[NH+]1CC1CC(=O)O | N | 230.9 |
| CC(=[OH+])CN1CC1CC(=O)O | O | 219.1 |

**CS(=O)c1ccc(B(O)O)cc1**

| ion formed | atom | proton affinity (kcal/mol) |
| --- | --- | --- |
| CS(=[OH+])c1ccc(B(O)O)cc1 | O | 217.0 |
| CS(=O)c1ccc(B(O)[OH2+])cc1 | O | 180.5 |